Computed electron affinities of radicals (isolated molecules, 298.15 K, ±0.6 kcal/mol)

radical,anion,electron affinity (kcal/mol)
[CH2]C(=O)c1cc2ccc(C(F)(F)F)cc2o1,[CH2-]C(=O)c1cc2ccc(C(F)(F)F)cc2o1,58.5
[CH2]C(=O)c1cc2ccc(C)cc2o1,[CH2-]C(=O)c1cc2ccc(C)cc2o1,51.6
[CH2]C(=O)c1cc2ccc(C3CC3)cc2o1,[CH2-]C(=O)c1cc2ccc(C3CC3)cc2o1,51.5
[CH2]C(=O)c1cc2ccc(C=O)cc2o1,[CH2-]C(=O)c1cc2ccc(C=O)cc2o1,59.3
[CH2]C(=O)c1cc2ccc(Cl)cc2o1,[CH2-]C(=O)c1cc2ccc(Cl)cc2o1,55.9
[CH2]C(=O)c1cc2ccc(S(C)(=O)=O)cc2o1,[CH2-]C(=O)c1cc2ccc(S(C)(=O)=O)cc2o1,60.8
[CH2]S(=O)(=O)c1ccc2cc(C(C)=O)oc2c1,[CH2-]S(=O)(=O)c1ccc2cc(C(C)=O)oc2c1,60.6
[CH2]C(=O)c1cc2ccccc2o1,[CH2-]C(=O)c1cc2ccccc2o1,52.6
[CH2]C(=O)c1ccc2cc(Br)oc2c1,[CH2-]C(=O)c1ccc2cc(Br)oc2c1,51.6